Computed positions (Å), a relaxed molecule. Atoms in no particular order

H1: at (-2.158, 1.463, -1.577)
H2: at (0.658, -2.155, -0.276)
C3: at (-1.401, 0.595, -0.107)
H4: at (0.078, -1.190, -1.659)
H5: at (1.316, 0.910, -0.779)
C6: at (1.832, 0.761, 1.250)
H7: at (2.741, 1.335, 1.151)
C8: at (-0.124, -1.486, -0.632)
O9: at (-2.241, 0.994, 0.652)
C10: at (1.051, 0.523, 0.198)
F11: at (-1.324, -2.178, -0.615)
H12: at (-0.397, -0.595, 1.301)
O13: at (-1.387, 0.905, -1.420)
H14: at (1.576, 0.392, 2.233)
C15: at (-0.222, -0.274, 0.277)

Bonds of each atom but hydrogen, with their lengths:
C3: O9 1.200, O13 1.349, C15 1.514
C6: H7 1.080, C10 1.332, H14 1.081
C8: H2 1.089, H4 1.088, F11 1.385, C15 1.518
O9: C3 1.200
C10: H5 1.084, C6 1.332, C15 1.504
F11: C8 1.385
O13: H1 0.965, C3 1.349
C15: C3 1.514, C8 1.518, C10 1.504, H12 1.087

Double bonds: C3=O9, C6=C10

C15 [C@H]: H12, C8, C3 anticlockwise seen from C10

SMILES: C=C[C@H](CF)C(=O)O

Atoms in the order of the SMILES: C6, C10, C15, C8, F11, C3, O9, O13